Calculated enthalpies of isomers (gas phase, 298.15 K, ±0.4 kcal/mol)

C3H4F3NO3

| isomer | enthalpy above the lowest of these (kcal/mol) |
| --- | --- |
| O=[N+]([O-])[C@H](O)CC(F)(F)F | 13.7 |
| OC/C(=N\O)OC(F)(F)F | 0.0 |

C12H19N5O2S

| isomer | enthalpy above the lowest of these (kcal/mol) |
| --- | --- |
| O=C(O)[C@H]1CC[C@H]2[C@@H](Nc3ncns3)NCN[C@H]2CC1 | 4.7 |
| O=C(O)[C@H]1CC[C@H]2[C@H](Nc3ncns3)NCN[C@H]2CC1 | 1.7 |
| O=C(O)[C@H]1CC[C@H]2[C@@H](Nc3ncns3)NCN[C@@H]2CC1 | 0.3 |
| O=C(O)[C@H]1CC[C@H]2[C@H](Nc3ncns3)NCN[C@@H]2CC1 | 0.0 |

C6H13NO3

| isomer | enthalpy above the lowest of these (kcal/mol) |
| --- | --- |
| CO[C@H](CN(C)C)C(=O)O | 27.5 |
| CO[C@](O)(CN)CC(C)=O | 20.3 |
| CC(C)[C@H](O)C(=O)OCN | 6.6 |
| CC(C)COC(=O)NCO | 0.0 |

C4H5F4N

| isomer | enthalpy above the lowest of these (kcal/mol) |
| --- | --- |
| FC/C=N/CC(F)(F)F | 11.7 |
| C/N=C(\F)CC(F)(F)F | 0.0 |

C10H15N3O4S2

| isomer | enthalpy above the lowest of these (kcal/mol) |
| --- | --- |
| CC(=O)[C@]1(Oc2cnns2)CC[C@H](S(C)(=O)=O)CN1 | 5.9 |
| CC(=O)[C@]1(Oc2cnns2)CC[C@@H](S(C)(=O)=O)CN1 | 0.0 |

C8H6N2O2

| isomer | enthalpy above the lowest of these (kcal/mol) |
| --- | --- |
| N#Cc1ccc(C[N+](=O)[O-])cc1 | 58.6 |
| O/N=C/c1cccc2cnoc12 | 57.3 |
| O=[N+]([O-])c1ccc2c[nH]cc2c1 | 57.0 |
| O=[N+]([O-])c1c[nH]c2ccccc12 | 49.8 |
| C#Cc1nccc(OC(C)=O)n1 | 31.6 |
| c1ccc(Oc2ncco2)nc1 | 13.4 |
| COC(=O)c1cccc(C#N)n1 | 1.2 |
| CC(=O)Oc1cccnc1C#N | 0.0 |